**Computed bond strengths (isolated molecules, 298.15 K, some bonds left out, machine-learned potential, ±0.4 kcal/mol)**

C1=CN(C2CO2)CC1

bond: radicals formed, bond dissociation enthalpy (kcal/mol)
C-N: C1=C[N]CC1 + [CH]1CO1, 75.1
C-H: [CH]1C=CN(C2CO2)C1 + [H], 81.5
C-H: [CH]1CC=CN1C1CO1 + [H], 91.4
C-H: C1=CN([C]2CO2)CC1 + [H], 99.9
C-H: [CH]1OC1N1C=CCC1 + [H], 101.3
C-H: [C]1=CCCN1C1CO1 + [H], 116.4
C-H: [C]1=CN(C2CO2)CC1 + [H], 117.3

C1=CNCC1

N-H: C1=C[N]CC1 + [H], 80.0
C-H: [CH]1C=CNC1 + [H], 81.3
C-H: [CH]1CC=CN1 + [H], 89.7
C-H: [C]1=CCCN1 + [H], 115.5
C-H: [C]1=CNCC1 + [H], 117.0

C=C(C)N1C=CCC1

C-N: C=[C]C + C1=C[N]CC1, 78.3
C-H: C=C(C)N1C=C[CH]C1 + [H], 79.6
C-H: C=C(C)N1[CH]CC=C1 + [H], 88.1
C-H: [CH2]C(=C)N1C=CCC1 + [H], 89.1
C-C: C=[C]N1C=CCC1 + [CH3], 96.2
C-H: [CH]=C(C)N1C=CCC1 + [H], 111.4
C-H: C=C(C)N1C=[C]CC1 + [H], 115.3
C-H: C=C(C)N1[C]=CCC1 + [H], 115.9

CC(=O)N1C=CCC1

C-N: C[C]=O + C1=C[N]CC1, 76.7
C-H: CC(=O)N1C=C[CH]C1 + [H], 80.5
C-C: [CH3] + O=[C]N1C=CCC1, 87.8
C-H: CC(=O)N1[CH]CC=C1 + [H], 90.6
C-H: [CH2]C(=O)N1C=CCC1 + [H], 98.6
C-H: CC(=O)N1C=[C]CC1 + [H], 117.7

CCN1C=CCC1

C-N: [CH2]C + C1=C[N]CC1, 65.3
C-C: [CH3] + [CH2]N1C=CCC1, 80.9
C-H: CCN1C=C[CH]C1 + [H], 81.2
C-H: CCN1[CH]CC=C1 + [H], 90.1
C-H: C[CH]N1C=CCC1 + [H], 90.7
C-H: [CH2]CN1C=CCC1 + [H], 101.6
C-H: CCN1[C]=CCC1 + [H], 115.6
C-H: CCN1C=[C]CC1 + [H], 116.7

CN1C=CCC1

C-N: [CH3] + C1=C[N]CC1, 64.7
C-H: CN1C=C[CH]C1 + [H], 81.4
C-H: CN1[CH]CC=C1 + [H], 89.9
C-H: [CH2]N1C=CCC1 + [H], 91.2
C-H: CN1[C]=CCC1 + [H], 115.7
C-H: CN1C=[C]CC1 + [H], 116.6